Computed positions (Å) and forces (meV/Å, ±9), distorted molecules. Atoms in the order of the SMILES, hydrogens last

C=CC/C=C/C=C/C=C\CN

Energy above the relaxed shape: 236 meV

atom x y z Fx Fy Fz
C1 -1.394 2.035 -5.188 151 -10 108
C2 -1.446 1.909 -3.863 121 492 714
C3 -0.280 2.127 -2.892 1219 -3985 -3998
C4 0.046 0.787 -2.229 -257 923 262
C5 -0.009 0.630 -0.898 33 -162 68
C6 0.287 -0.615 -0.224 -10 13 35
C7 0.228 -0.778 1.113 -4 9 -20
C8 0.542 -2.032 1.765 12 -21 48
C9 0.509 -2.277 3.088 -14 33 -30
C10 0.168 -1.298 4.171 29 4 -17
N11 1.299 -0.936 5.033 5 4 -5
H12 -2.273 1.902 -5.801 13 -94 6
H13 -0.467 2.279 -5.690 5 58 -13
H14 -2.389 1.658 -3.387 -41 -30 -56
H15 -0.460 2.849 -2.217 -626 2444 2333
H16 0.599 2.375 -3.543 -585 186 665
H17 0.312 -0.066 -2.848 -33 200 -127
H18 -0.285 1.476 -0.275 7 -16 4
H19 0.573 -1.457 -0.847 -4 -3 8
H20 -0.061 0.070 1.723 6 -10 -7
H21 0.837 -2.840 1.105 -1 2 1
H22 0.790 -3.269 3.426 7 -20 5
H23 -0.242 -0.381 3.753 4 5 -1
H24 -0.607 -1.718 4.813 -22 -10 13
H25 1.641 -1.759 5.513 3 -6 5
H26 2.066 -0.607 4.459 -13 -6 -1

CC(=O)N[C@H](CN)CC(C)C

Energy above the relaxed shape: 11103 meV

atom x y z Fx Fy Fz
C1 -0.596 3.549 -0.505 -6017 -11833 -13183
C2 0.259 2.345 -0.493 -4743 -3911 1064
O3 1.357 2.477 -0.152 4413 -323 700
N4 -0.389 0.901 -0.686 -5635 10551 182
C5 0.311 -0.207 -0.639 7160 4629 -1609
C6 0.620 -0.654 -1.948 9740 1302 -562
N7 1.191 0.415 -2.715 4339 5905 -3808
C8 -0.185 -1.272 -0.031 -5388 -7538 8584
C9 -0.535 -1.266 1.501 -2904 6088 3602
C10 -1.473 -2.382 2.240 13822 2332 2888
C11 0.691 -0.928 2.306 -69 3560 -1450
H12 -0.541 4.208 0.051 2191 11035 9479
H13 -0.505 3.749 -1.596 712 1261 585
H14 -1.778 3.416 -0.707 2206 -611 1242
H15 -1.365 1.100 -1.093 2093 -1313 767
H16 1.304 0.423 -0.279 -1091 -2746 67
H17 1.402 -1.379 -2.078 -281 -1543 1117
H18 -0.081 -0.822 -2.521 -7816 -2788 -4707
H19 1.984 1.104 -2.333 -2410 -2534 -208
H20 1.553 0.375 -3.783 -1656 -1011 3429
H21 -1.245 -1.502 -0.178 142 -176 -2150
H22 0.381 -2.192 0.045 466 -243 -1396
H23 -1.293 -0.172 1.807 1938 -2643 -1492
H24 -0.687 -3.089 1.941 -780 -1515 1457
H25 -1.560 -2.084 3.237 -257 -79 1219
H26 -2.152 -2.488 1.695 -11020 -1761 -7391
H27 1.431 -1.595 2.084 2247 -2096 -434
H28 1.134 0.112 1.895 -1020 -2151 1147
H29 0.594 -0.871 3.362 -384 151 862

CC#C[C@H]1CC[C@H]1C(=O)O

Energy above the relaxed shape: 240 meV

atom x y z Fx Fy Fz
C1 -0.034 -3.167 1.614 43 26 11
C2 -0.374 -1.975 0.843 25 -20 31
C3 -0.655 -0.988 0.209 -575 525 -795
C4 -1.012 0.214 -0.586 4091 721 4083
C5 -1.263 1.527 0.261 -399 -273 -645
C6 -0.461 2.316 -0.793 6 -103 52
C7 0.218 1.004 -1.235 -614 -133 -321
C8 1.524 0.761 -0.542 -171 -216 115
O9 1.904 1.315 0.458 0 34 -41
O10 2.245 -0.195 -1.161 6 16 -10
H11 1.044 -3.243 1.745 -12 -10 4
H12 -0.494 -3.132 2.599 -3 -5 14
H13 -0.380 -4.067 1.107 1 14 -3
H14 -1.726 0.044 -1.268 -2531 -606 -2423
H15 -0.753 1.521 1.220 25 -254 -92
H16 -2.313 1.771 0.399 -20 153 59
H17 0.202 3.094 -0.427 10 16 7
H18 -1.097 2.708 -1.585 7 -4 7
H19 0.327 0.806 -2.298 111 116 -44
H20 3.034 -0.326 -0.620 2 4 -8